# Computed proton affinities (isolated molecules, 298.15 K, from a machine-learned potential, ±0.5 kcal/mol)

## CCC=CC(O)C=O

ion formed: atom; proton affinity (kcal/mol)
CCC=CC(O)C=[OH+]: O; 194.6
CCC=CC([OH2+])C=O: O; 192.6

## CN(C)C(O)C=CC(F)(F)F

C[NH+](C)C(O)C=CC(F)(F)F: N; 221.0